Isomers of C60 with a closed shell (machine-learned potential, ±17 kJ/mol), calculated

| cage | pairs of pentagons that share an edge | roundness (shortest over longest axis) | energy above the lowest C60 cage with a closed shell (kJ/mol) |
| --- | --- | --- | --- |
| C60 no. 705 | 8 | 0.73 | 677 |
| C60 no. 936 | 7 | 0.67 | 732 |
| C60 no. 1195 | 10 | 0.65 | 987 |
| C60 no. 1154 | 7 | 0.72 | 689 |